Enthalpies of homolysis (calculated, isolated molecules, 298.15 K, ±0.5 kcal/mol)

O=C(NCC(F)(F)F)OCO

bond	radicals formed	enthalpy of homolysis (kcal/mol)
C-N	O=[C]OCO + [NH]CC(F)(F)F	103.9
C-N	[NH]C(=O)OCO + [CH2]C(F)(F)F	98.3
C-C	[CH2]NC(=O)OCO + F[C](F)F	93.0
C-F	O=C(NC[C](F)F)OCO + fluorine atom, [F]	127.9
C-O	O=[C]NCC(F)(F)F + [O]CO	100.3
C-O	[O]C(=O)NCC(F)(F)F + [CH2]O	95.1
C-O	[CH2]OC(=O)NCC(F)(F)F + hydroxyl radical, [OH]	101.6
N-H	O=C([N]CC(F)(F)F)OCO + hydrogen atom, [H]	110.7
C-H	O=C(N[CH]C(F)(F)F)OCO + hydrogen atom, [H]	95.5
C-H	O=C(NCC(F)(F)F)O[CH]O + hydrogen atom, [H]	98.5
O-H	[O]COC(=O)NCC(F)(F)F + hydrogen atom, [H]	107.6

O=C(NCC(F)(F)F)OC[N+](=O)[O-]

bond	radicals formed	enthalpy of homolysis (kcal/mol)
C-N	O=[C]OC[N+](=O)[O-] + [NH]CC(F)(F)F	106.3
C-N	[NH]C(=O)OC[N+](=O)[O-] + [CH2]C(F)(F)F	98.7
C-C	[CH2]NC(=O)OC[N+](=O)[O-] + F[C](F)F	93.0
C-F	O=C(NC[C](F)F)OC[N+](=O)[O-] + fluorine atom, [F]	127.7
C-O	O=[C]NCC(F)(F)F + [O]C[N+](=O)[O-]	99.9
C-O	[O]C(=O)NCC(F)(F)F + [CH2][N+](=O)[O-]	89.3
N-H	O=C([N]CC(F)(F)F)OC[N+](=O)[O-] + hydrogen atom, [H]	110.9
C-H	O=C(N[CH]C(F)(F)F)OC[N+](=O)[O-] + hydrogen atom, [H]	96.3
C-H	O=C(NCC(F)(F)F)O[CH][N+](=O)[O-] + hydrogen atom, [H]	100.3
C-N	[CH2]OC(=O)NCC(F)(F)F + O=[N+][O-]	59.4

O=C(NCC(F)(F)F)OCc1ccccc1

bond	radicals formed	enthalpy of homolysis (kcal/mol)
C-N	O=[C]OCc1ccccc1 + [NH]CC(F)(F)F	102.3
C-N	[NH]C(=O)OCc1ccccc1 + [CH2]C(F)(F)F	97.5
C-C	[CH2]NC(=O)OCc1ccccc1 + F[C](F)F	93.2
C-F	O=C(NC[C](F)F)OCc1ccccc1 + fluorine atom, [F]	127.9
C-O	O=[C]NCC(F)(F)F + [O]Cc1ccccc1	100.8
C-O	[O]C(=O)NCC(F)(F)F + benzyl radical, [CH2]c1ccccc1	78.2
C-C	[CH2]OC(=O)NCC(F)(F)F + phenyl radical, [c]1ccccc1	102.3
N-H	O=C([N]CC(F)(F)F)OCc1ccccc1 + hydrogen atom, [H]	109.5
C-H	O=C(N[CH]C(F)(F)F)OCc1ccccc1 + hydrogen atom, [H]	95.6
C-H	O=C(NCC(F)(F)F)O[CH]c1ccccc1 + hydrogen atom, [H]	88.4
C-H	O=C(NCC(F)(F)F)OCc1[c]cccc1 + hydrogen atom, [H]	112.8
C-H	O=C(NCC(F)(F)F)OCc1c[c]ccc1 + hydrogen atom, [H]	112.7
C-H	O=C(NCC(F)(F)F)OCc1cc[c]cc1 + hydrogen atom, [H]	112.8

O=C(NCC1CC1)OCBr

bond	radicals formed	enthalpy of homolysis (kcal/mol)
C-N	O=[C]OCBr + [NH]CC1CC1	104.1
C-N	[NH]C(=O)OCBr + [CH2]C1CC1	96.0
C-C	[CH2]NC(=O)OCBr + [CH]1CC1	93.7
C-O	O=[C]NCC1CC1 + [O]CBr	96.7
C-O	[O]C(=O)NCC1CC1 + [CH2]Br	87.5
C-Br	[CH2]OC(=O)NCC1CC1 + bromine atom, [Br]	68.8
N-H	O=C([N]CC1CC1)OCBr + hydrogen atom, [H]	108.4
C-H	O=C(N[CH]C1CC1)OCBr + hydrogen atom, [H]	94.8
C-H	O=C(NC[C]1CC1)OCBr + hydrogen atom, [H]	106.8
C-H	O=C(NCC1[CH]C1)OCBr + hydrogen atom, [H]	109.0
C-H	O=C(NCC1CC1)O[CH]Br + hydrogen atom, [H]	99.8